## Bond strengths, calculated (isolated molecules, 298.15 K, some bonds left out, from a machine-learned potential, ±0.6 kcal/mol)

### O=C(Nc1ccco1)c1ccccc1

bond: radicals formed; bond dissociation enthalpy (kcal/mol)
- C-H: O=C(Nc1[c]cco1)c1ccccc1 + hydrogen atom ([H]); 121.7
- C-H: O=C(Nc1cc[c]o1)c1ccccc1 + hydrogen atom ([H]); 120.7
- C-H: O=C(Nc1c[c]co1)c1ccccc1 + hydrogen atom ([H]); 119.8
- C-N: [NH]C(=O)c1ccccc1 + [c]1ccco1; 116.3
- C-H: O=C(Nc1ccco1)c1cc[c]cc1 + hydrogen atom ([H]); 112.9
- C-H: O=C(Nc1ccco1)c1c[c]ccc1 + hydrogen atom ([H]); 112.9
- C-H: O=C(Nc1ccco1)c1[c]cccc1 + hydrogen atom ([H]); 110.5
- C-C: O=[C]Nc1ccco1 + phenyl radical ([c]1ccccc1); 102.2
- N-H: O=C([N]c1ccco1)c1ccccc1 + hydrogen atom ([H]); 84.3
- C-N: O=[C]c1ccccc1 + [NH]c1ccco1; 71.5

### O=C(Nc1ccncc1)C1(C=NO)CCCN1C#Cn1ncnn1

- C-H: O=C(Nc1ccncc1)C1(C=NO)CCCN1C#Cn1n[c]nn1 + hydrogen atom ([H]); 120.6
- C-H: O=C(Nc1[c]cncc1)C1(C=NO)CCCN1C#Cn1ncnn1 + hydrogen atom ([H]); 114.0
- C-N: O=C(Nc1ccncc1)C1(C=NO)CCC[N]1 + [C]#Cn1ncnn1; 113.4
- C-N: [NH]C(=O)C1(C=NO)CCCN1C#Cn1ncnn1 + [c]1ccncc1; 113.4
- C-H: O=C(Nc1c[c]ncc1)C1(C=NO)CCCN1C#Cn1ncnn1 + hydrogen atom ([H]); 107.8
- C-H: O=C(Nc1ccncc1)C1([C]=NO)CCCN1C#Cn1ncnn1 + hydrogen atom ([H]); 105.3
- C-N: [C]#CN1CCCC1(C=NO)C(=O)Nc1ccncc1 + C1=N[N]N=N1; 103.8
- N-H: O=C([N]c1ccncc1)C1(C=NO)CCCN1C#Cn1ncnn1 + hydrogen atom ([H]); 100.4
- C-H: O=C(Nc1ccncc1)C1(C=NO)[CH]CCN1C#Cn1ncnn1 + hydrogen atom ([H]); 99.9
- C-H: O=C(Nc1ccncc1)C1(C=NO)C[CH]CN1C#Cn1ncnn1 + hydrogen atom ([H]); 98.9
- C-N: O=[C]C1(C=NO)CCCN1C#Cn1ncnn1 + [NH]c1ccncc1; 91.6
- C-C: O=C(Nc1ccncc1)[C]1CCCN1C#Cn1ncnn1 + [CH]=NO; 83.7
- O-H: [O]N=CC1(C(=O)Nc2ccncc2)CCCN1C#Cn1ncnn1 + hydrogen atom ([H]); 83.3
- C-C: O=[C]Nc1ccncc1 + ON=C[C]1CCCN1C#Cn1ncnn1; 66.2
- N-O: [N]=CC1(C(=O)Nc2ccncc2)CCCN1C#Cn1ncnn1 + hydroxyl radical ([OH]); 63.4

### O=C(Nc1ccncc1)Nc1cncnc1

- C-H: O=C(Nc1[c]cncc1)Nc1cncnc1 + hydrogen atom ([H]); 111.2
- C-H: O=C(Nc1ccncc1)Nc1cn[c]nc1 + hydrogen atom ([H]); 110.0
- C-H: O=C(Nc1c[c]ncc1)Nc1cncnc1 + hydrogen atom ([H]); 107.6
- C-H: O=C(Nc1[c]ncnc1)Nc1ccncc1 + hydrogen atom ([H]); 105.0
- C-N: [NH]C(=O)Nc1cncnc1 + [c]1ccncc1; 104.7
- C-N: [NH]C(=O)Nc1ccncc1 + [c]1cncnc1; 104.1
- N-H: O=C([N]c1ccncc1)Nc1cncnc1 + hydrogen atom ([H]); 94.8
- N-H: O=C([N]c1cncnc1)Nc1ccncc1 + hydrogen atom ([H]); 91.8
- C-N: O=[C]Nc1cncnc1 + [NH]c1ccncc1; 84.7
- C-N: O=[C]Nc1ccncc1 + [NH]c1cncnc1; 81.1

### O=C(Nc1ccncn1)c1ccccc1

- C-H: O=C(Nc1[c]cncn1)c1ccccc1 + hydrogen atom ([H]); 115.0
- C-H: O=C(Nc1ccncn1)c1cc[c]cc1 + hydrogen atom ([H]); 113.0
- C-H: O=C(Nc1ccncn1)c1c[c]ccc1 + hydrogen atom ([H]); 113.0
- C-H: O=C(Nc1ccncn1)c1[c]cccc1 + hydrogen atom ([H]); 110.7
- C-N: [NH]C(=O)c1ccccc1 + [c]1ccncn1; 110.6
- C-H: O=C(Nc1ccn[c]n1)c1ccccc1 + hydrogen atom ([H]); 108.9
- C-H: O=C(Nc1c[c]ncn1)c1ccccc1 + hydrogen atom ([H]); 107.7
- N-H: O=C([N]c1ccncn1)c1ccccc1 + hydrogen atom ([H]); 107.6
- C-C: O=[C]Nc1ccncn1 + phenyl radical ([c]1ccccc1); 102.1
- C-N: O=[C]c1ccccc1 + [NH]c1ccncn1; 91.1